Electron affinities of radicals (calculated, isolated molecules, 298.15 K, from a machine-learned potential, ±0.5 kcal/mol)

radical	anion	electron affinity (kcal/mol)
C=CCCC(CC)C[O]	C=CCCC(CC)C[O-]	45.9
[CH2]C(=O)NC1CCCC1N(C)C	[CH2-]C(=O)NC1CCCC1N(C)C	35.1
CC(=O)[N]C1CCCC1N(C)C	CC(=O)[N-]C1CCCC1N(C)C	62.6
[NH]c1cncnc1SC1CCCNC1	[NH-]c1cncnc1SC1CCCNC1	52.1
Nc1cncnc1SC1CCC[N]C1	Nc1cncnc1SC1CCC[N-]C1	28.9